Computed electron affinities of radicals (gas phase, 298.15 K, ±2 kJ/mol)

radical,anion,electron affinity (kJ/mol)
N#C[CH]CCCOO,N#C[CH-]CCCOO,167.4
N#CCCCCO[O],N#CCCCCO[O-],179.2
CON1CCO[C](C#N)C1,CON1CCO[C-](C#N)C1,144.1
C=CC=C(C)[N]C(C)=O,C=CC=C(C)[N-]C(C)=O,217.8
[CH2]C(=O)NC(C)=CC=C,C=CC=C(C)NC([CH2-])=O,191.7
[CH2]C(=O)OCCC=C,C=CCCOC([CH2-])=O,175.7
NCC(=O)C=C[CH]C(=O)O,NCC(=O)C=C[CH-]C(=O)O,254.0
NCC(=O)C=CCC([O])=O,NCC(=O)C=CCC(=O)[O-],379.9
[NH]c1ccc2cc(Cl)oc2c1,[NH-]c1ccc2cc(Cl)oc2c1,177.9
[NH]C(=O)c1ccc2cc[nH]c2c1,[NH-]C(=O)c1ccc2cc[nH]c2c1,282.9
NC(=O)c1ccc2c(c1)[N]C=C2,NC(=O)c1ccc2cc[n-]c2c1,273.9
COC(=O)[C]1COC(C(N)=O)C1,COC(=O)[C-]1COC(C(N)=O)C1,192.2
COC(=O)C1CO[C](C(N)=O)C1,COC(=O)C1CO[C-](C(N)=O)C1,105.6
COC(=O)C1COC(C([NH])=O)C1,COC(=O)C1COC(C([NH-])=O)C1,301.8
[O]C(=O)CCC(O)O,O=C([O-])CCC(O)O,386.8
O=C(O)[CH]CC(O)O,O=C(O)[CH-]CC(O)O,234.6
C=CC([N]C=CC)NC(C)=O,C=CC([N-]C=CC)NC(C)=O,153.8
C=CC([N]C(C)=O)NC=CC,C=CC([N-]C(C)=O)NC=CC,292.8
[CH2]C(=O)NC(C=C)NC=CC,C=CC(NC=CC)NC([CH2-])=O,182.5
N#C[CH]c1ccnc(C=O)n1,N#C[CH-]c1ccnc(C=O)n1,301.4